# Enthalpies of isomers (calculated, gas phase, 298.15 K)

## C8H12OSSi (±0.5 kcal/mol)

| isomer | enthalpy above the lowest of these (kcal/mol) |
| --- | --- |
| C[Si](C)(CC=O)c1ccsc1 | 5.6 |
| C[Si](C)(C)c1ccc(C=O)s1 | 0.0 |

## C7H13BO4S (±0.2 kcal/mol)

| isomer | enthalpy above the lowest of these (kcal/mol) |
| --- | --- |
| CS(=O)(=O)[C@H]1CCC=C[C@H]1B(O)O | 1.1 |
| CS(=O)(=O)[C@H]1CCC=C[C@@H]1B(O)O | 0.0 |

## C5H11OP (±0.3 kcal/mol)

| isomer | enthalpy above the lowest of these (kcal/mol) |
| --- | --- |
| COC[P@H]C1CC1 | 45.1 |
| CC(=O)CP(C)C | 0.0 |
| C=CC[P@H]COC | 38.6 |
| C=C[P@H]CCCO | 29.0 |
| C[C@H](C=O)P(C)C | 7.1 |

## C9H9N3O (±0.6 kcal/mol)

| isomer | enthalpy above the lowest of these (kcal/mol) |
| --- | --- |
| CCOc1cccc2nncnc12 | 37.7 |
| CC(=O)Nc1cnc(C#N)cc1C | 0.0 |

## C11H9ClO3 (±0.2 kcal/mol)

| isomer | enthalpy above the lowest of these (kcal/mol) |
| --- | --- |
| O=C[C@H]1COC(=O)[C@@H]1c1ccc(Cl)cc1 | 0.0 |
| O=C[C@H]1COC(=O)[C@H]1c1ccc(Cl)cc1 | 1.1 |

## C11H11F (±0.5 kcal/mol)

| isomer | enthalpy above the lowest of these (kcal/mol) |
| --- | --- |
| Fc1ccc(/C=C/C2CC2)cc1 | 10.9 |
| C=C[C@H]1C[C@H]1c1ccc(F)cc1 | 12.2 |
| C=C/C(C)=C\c1ccc(F)cc1 | 0.0 |
| Cc1ccc(CC#CCF)cc1 | 20.5 |
| FCCC=C=Cc1ccccc1 | 15.9 |